## Electron affinities of radicals (computed, isolated molecules, 298.15 K, machine-learned potential, ±0.5 kcal/mol)

radical	anion	electron affinity (kcal/mol)
[CH2]C(=O)CC=CC=N	[CH2-]C(=O)CC=CC=N	51.2
CC(=O)[CH]C=CC=N	CC(=O)[CH-]C=CC=N	53.2